Enthalpies of homolysis (calculated, gas phase, 298.15 K, some bonds left out, from a machine-learned potential, ±0.02 eV):

NCC1CCC(C=O)C(CO)C1:

bond	radicals formed	enthalpy of homolysis (eV)
C-N	[NH2] (amino radical) + [CH2]C1CCC(C=O)C(CO)C1	3.728
C-C	[CH2]N + O=CC1CC[CH]CC1CO	3.516
C-C	NCC1CC[CH]C(CO)C1 + [CH]=O (formyl radical)	3.592
C-C	NCC1C[CH]C(C=O)CC1 + [CH2]O	3.731
C-O	[CH2]C1CC(CN)CCC1C=O + [OH] (hydroxyl radical)	4.102
N-H	[NH]CC1CCC(C=O)C(CO)C1 + [H] (hydrogen atom)	4.298
C-H	N[CH]C1CCC(C=O)C(CO)C1 + [H] (hydrogen atom)	4.000
C-H	NC[C]1CCC(C=O)C(CO)C1 + [H] (hydrogen atom)	4.232
C-H	NCC1[CH]CC(C=O)C(CO)C1 + [H] (hydrogen atom)	4.313
C-H	NCC1C[CH]C(C=O)C(CO)C1 + [H] (hydrogen atom)	4.297
C-H	NCC1CC[C](C=O)C(CO)C1 + [H] (hydrogen atom)	3.748
C-H	NCC1CCC([C]=O)C(CO)C1 + [H] (hydrogen atom)	3.855
C-H	NCC1CCC(C=O)[C](CO)C1 + [H] (hydrogen atom)	4.288
C-H	NCC1CCC(C=O)C([CH]O)C1 + [H] (hydrogen atom)	4.040
O-H	NCC1CCC(C=O)C(C[O])C1 + [H] (hydrogen atom)	4.509
C-H	NCC1[CH]C(CO)C(C=O)CC1 + [H] (hydrogen atom)	4.316

NCC1CCC(CO)CC1Br:

bond	radicals formed	enthalpy of homolysis (eV)
C-N	[NH2] (amino radical) + [CH2]C1CCC(CO)CC1Br	3.760
C-C	NCC1CC[CH]CC1Br + [CH2]O	3.747
C-O	[CH2]C1CCC(CN)C(Br)C1 + [OH] (hydroxyl radical)	4.088
C-Br	NCC1[CH]CC(CO)CC1 + [Br] (bromine atom)	3.174
N-H	[NH]CC1CCC(CO)CC1Br + [H] (hydrogen atom)	4.328
C-H	N[CH]C1CCC(CO)CC1Br + [H] (hydrogen atom)	4.033
C-H	NCC1[CH]CC(CO)CC1Br + [H] (hydrogen atom)	4.327
C-H	NCC1C[CH]C(CO)CC1Br + [H] (hydrogen atom)	4.303
C-H	NCC1CC[C](CO)CC1Br + [H] (hydrogen atom)	4.212
C-H	NCC1CCC([CH]O)CC1Br + [H] (hydrogen atom)	4.148
O-H	NCC1CCC(C[O])CC1Br + [H] (hydrogen atom)	4.527
C-H	NCC1CCC(CO)[CH]C1Br + [H] (hydrogen atom)	4.170
C-H	NCC1CCC(CO)C[C]1Br + [H] (hydrogen atom)	4.260

O=C(O)C1CC(c2ccccc2)CCC1CO:

bond	radicals formed	enthalpy of homolysis (eV)
C-O	O=[C]C1CC(c2ccccc2)CCC1CO + [OH] (hydroxyl radical)	4.765
C-C	O=[C]O + OCC1[CH]CC(c2ccccc2)CC1	4.030
C-C	O=C(O)C1C[CH]CCC1CO + [c]1ccccc1 (phenyl radical)	4.431
C-C	O=C(O)C1[CH]CCC(c2ccccc2)C1 + [CH2]O	3.798
C-O	[CH2]C1CCC(c2ccccc2)CC1C(=O)O + [OH] (hydroxyl radical)	4.125
O-H	[O]C(=O)C1CC(c2ccccc2)CCC1CO + [H] (hydrogen atom)	4.760
C-H	O=C(O)[C]1CC(c2ccccc2)CCC1CO + [H] (hydrogen atom)	3.960
C-H	O=C(O)C1[CH]C(c2ccccc2)CCC1CO + [H] (hydrogen atom)	4.325
C-H	O=C(O)C1C[C](c2ccccc2)CCC1CO + [H] (hydrogen atom)	3.924
C-H	O=C(O)C1CC(c2[c]cccc2)CCC1CO + [H] (hydrogen atom)	4.923
C-H	O=C(O)C1CC(c2c[c]ccc2)CCC1CO + [H] (hydrogen atom)	4.920
C-H	O=C(O)C1CC(c2cc[c]cc2)CCC1CO + [H] (hydrogen atom)	4.942
C-H	O=C(O)C1CC(c2ccccc2)[CH]CC1CO + [H] (hydrogen atom)	4.337
C-H	O=C(O)C1CC(c2ccccc2)C[CH]C1CO + [H] (hydrogen atom)	4.394
C-H	O=C(O)C1CC(c2ccccc2)CC[C]1CO + [H] (hydrogen atom)	4.297
C-H	O=C(O)C1CC(c2ccccc2)CCC1[CH]O + [H] (hydrogen atom)	4.162
O-H	[O]CC1CCC(c2ccccc2)CC1C(=O)O + [H] (hydrogen atom)	4.607

O=C(O)C1CCC(Cl)CC1O:

bond	radicals formed	enthalpy of homolysis (eV)
C-O	O=[C]C1CCC(Cl)CC1O + [OH] (hydroxyl radical)	4.790
C-C	O=[C]O + OC1[CH]CCC(Cl)C1	4.097
C-Cl	O=C(O)C1CC[CH]CC1O + [Cl] (chlorine atom)	3.713
C-O	O=C(O)C1[CH]CC(Cl)CC1 + [OH] (hydroxyl radical)	4.260
O-H	[O]C(=O)C1CCC(Cl)CC1O + [H] (hydrogen atom)	4.828
C-H	O=C(O)[C]1CCC(Cl)CC1O + [H] (hydrogen atom)	4.089
C-H	O=C(O)C1[CH]CC(Cl)CC1O + [H] (hydrogen atom)	4.337
C-H	O=C(O)C1C[CH]C(Cl)CC1O + [H] (hydrogen atom)	4.360
C-H	O=C(O)C1CC[C](Cl)CC1O + [H] (hydrogen atom)	4.230
C-H	O=C(O)C1CCC(Cl)[CH]C1O + [H] (hydrogen atom)	4.409
C-H	O=C(O)C1CCC(Cl)C[C]1O + [H] (hydrogen atom)	4.107
O-H	[O]C1CC(Cl)CCC1C(=O)O + [H] (hydrogen atom)	4.726

O=CC1CCC(C=O)C(c2ccccc2)C1:

bond	radicals formed	enthalpy of homolysis (eV)
C-C	[CH]=O (formyl radical) + O=CC1CC[CH]CC1c1ccccc1	3.587
C-C	O=CC1CC[CH]C(c2ccccc2)C1 + [CH]=O (formyl radical)	3.567
C-C	O=CC1[CH]CC(C=O)CC1 + [c]1ccccc1 (phenyl radical)	4.413
C-H	O=[C]C1CCC(C=O)C(c2ccccc2)C1 + [H] (hydrogen atom)	3.875
C-H	O=C[C]1CCC(C=O)C(c2ccccc2)C1 + [H] (hydrogen atom)	3.778
C-H	O=CC1[CH]CC(C=O)C(c2ccccc2)C1 + [H] (hydrogen atom)	4.324
C-H	O=CC1C[CH]C(C=O)C(c2ccccc2)C1 + [H] (hydrogen atom)	4.339
C-H	O=C[C]1CCC(C=O)CC1c1ccccc1 + [H] (hydrogen atom)	3.842
C-H	O=[C]C1CCC(C=O)CC1c1ccccc1 + [H] (hydrogen atom)	3.880
C-H	O=CC1CCC(C=O)[C](c2ccccc2)C1 + [H] (hydrogen atom)	3.827
C-H	O=CC1CCC(C=O)C(c2[c]cccc2)C1 + [H] (hydrogen atom)	4.854
C-H	O=CC1CCC(C=O)C(c2c[c]ccc2)C1 + [H] (hydrogen atom)	4.884
C-H	O=CC1CCC(C=O)C(c2cc[c]cc2)C1 + [H] (hydrogen atom)	4.902
C-H	O=CC1[CH]C(c2ccccc2)C(C=O)CC1 + [H] (hydrogen atom)	4.319

O=[N+]([O-])C1CC(C(F)(F)F)CCC1S:

bond	radicals formed	enthalpy of homolysis (eV)
C-C	O=[N+]([O-])C1C[CH]CCC1S + F[C](F)F	4.301
C-F	O=[N+]([O-])C1CC([C](F)F)CCC1S + [F] (fluorine atom)	5.530
C-S	O=[N+]([O-])C1[CH]CCC(C(F)(F)F)C1 + [SH] (sulfanyl radical)	3.220
C-H	O=[N+]([O-])C1[CH]C(C(F)(F)F)CCC1S + [H] (hydrogen atom)	4.385
C-H	O=[N+]([O-])C1C[C](C(F)(F)F)CCC1S + [H] (hydrogen atom)	4.345
C-H	O=[N+]([O-])C1CC(C(F)(F)F)[CH]CC1S + [H] (hydrogen atom)	4.357
C-H	O=[N+]([O-])C1CC(C(F)(F)F)C[CH]C1S + [H] (hydrogen atom)	4.347
C-H	O=[N+]([O-])C1CC(C(F)(F)F)CC[C]1S + [H] (hydrogen atom)	3.999
S-H	O=[N+]([O-])C1CC(C(F)(F)F)CCC1[S] + [H] (hydrogen atom)	3.832
C-N	O=[N+][O-] + FC(F)(F)C1C[CH]C(S)CC1	2.620

O=[N+]([O-])C1CC(Cl)CCC1Cc1ccccc1:

bond	radicals formed	enthalpy of homolysis (eV)
C-Cl	O=[N+]([O-])C1C[CH]CCC1Cc1ccccc1 + [Cl] (chlorine atom)	3.694
C-C	O=[N+]([O-])C1[CH]CCC(Cl)C1 + [CH2]c1ccccc1 (benzyl radical)	3.460
C-C	[CH2]C1CCC(Cl)CC1[N+](=O)[O-] + [c]1ccccc1 (phenyl radical)	4.519
C-H	O=[N+]([O-])[C]1CC(Cl)CCC1Cc1ccccc1 + [H] (hydrogen atom)	4.309
C-H	O=[N+]([O-])C1[CH]C(Cl)CCC1Cc1ccccc1 + [H] (hydrogen atom)	4.348
C-H	O=[N+]([O-])C1C[C](Cl)CCC1Cc1ccccc1 + [H] (hydrogen atom)	4.226
C-H	O=[N+]([O-])C1CC(Cl)[CH]CC1Cc1ccccc1 + [H] (hydrogen atom)	4.274
C-H	O=[N+]([O-])C1CC(Cl)C[CH]C1Cc1ccccc1 + [H] (hydrogen atom)	4.339
C-H	O=[N+]([O-])C1CC(Cl)CC[C]1Cc1ccccc1 + [H] (hydrogen atom)	4.211
C-H	O=[N+]([O-])C1CC(Cl)CCC1[CH]c1ccccc1 + [H] (hydrogen atom)	3.898
C-H	O=[N+]([O-])C1CC(Cl)CCC1Cc1[c]cccc1 + [H] (hydrogen atom)	4.879
C-H	O=[N+]([O-])C1CC(Cl)CCC1Cc1c[c]ccc1 + [H] (hydrogen atom)	4.884
C-H	O=[N+]([O-])C1CC(Cl)CCC1Cc1cc[c]cc1 + [H] (hydrogen atom)	4.900
C-N	O=[N+][O-] + ClC1C[CH]C(Cc2ccccc2)CC1	2.720

O=[N+]([O-])C1CCC(Br)CC1Br:

bond	radicals formed	enthalpy of homolysis (eV)
C-Br	O=[N+]([O-])C1CC[CH]CC1Br + [Br] (bromine atom)	3.067
C-Br	O=[N+]([O-])C1[CH]CC(Br)CC1 + [Br] (bromine atom)	3.007
C-H	O=[N+]([O-])[C]1CCC(Br)CC1Br + [H] (hydrogen atom)	4.052
C-H	O=[N+]([O-])C1[CH]CC(Br)CC1Br + [H] (hydrogen atom)	4.359
C-H	O=[N+]([O-])C1C[CH]C(Br)CC1Br + [H] (hydrogen atom)	4.205
C-H	O=[N+]([O-])C1CC[C](Br)CC1Br + [H] (hydrogen atom)	4.251
C-H	O=[N+]([O-])C1CCC(Br)C[C]1Br + [H] (hydrogen atom)	4.190
C-N	O=[N+][O-] + BrC1[CH]CCC(Br)C1	2.464